## Geometry (calculated, gas phase, Å, at the energy minimum)

44
C13H25ClN2O2S
C -1.6604 0.2569 3.3805
H -2.4409 -0.4723 3.5637
H -1.3245 2.2950 0.3728
H 3.1870 -1.6372 1.9177
Cl 1.7692 -1.0426 3.6881
H -3.9460 0.6318 -0.9164
H -1.7407 -1.8074 -2.5243
H 1.6197 -3.0948 1.4087
H -2.0835 1.2518 3.2703
C -0.7673 -2.2208 -2.2526
N -0.0928 2.4783 -1.3535
H -0.3655 -2.7261 -3.1308
C -1.5676 0.5530 -0.8921
H 1.0864 0.6478 -2.7597
C 2.4156 -0.8764 1.9424
C -0.0306 0.6292 1.7536
H 2.4035 1.2946 0.5984
H 2.8398 0.1163 1.9284
C 1.5974 1.1125 -0.1091
H -0.4351 0.1545 -3.4587
H -0.2253 3.4074 -1.7249
O -1.0405 -0.1487 2.1533
C 0.1766 -1.1091 -1.7900
H 0.9974 -0.8180 -3.7458
H 0.8288 3.0266 0.4762
H 0.0374 -2.4118 1.7805
S -3.1147 0.0817 -0.0223
H 0.4937 -2.7749 0.0999
C 0.8527 -2.4086 1.0544
C 0.6372 0.0726 0.4894
C -0.4294 -0.4384 -0.5226
O 0.3387 1.6082 2.3518
H 1.8591 3.0352 -0.9555
C -1.3172 2.0466 -0.6953
H -2.1622 2.5738 -1.1392
C 1.0544 2.4959 -0.4538
N 1.4758 -1.0933 0.9183
H -0.9242 0.2547 4.1799
C 0.4792 -0.2181 -2.9962
H 1.1209 -1.5639 -1.4821
H -1.7803 0.4018 -1.9469
H 2.0475 0.6506 -0.9851
H -0.9315 -1.2465 0.0058
H -0.9378 -2.9674 -1.4768

Structure: COC(=O)[C@]1(N(C)CCl)CCNC[C@H](S)[C@H]1C(C)C

44
C13H25ClN2O2S
H 3.1154 1.6142 -0.6712
C 2.2556 -1.0284 1.3619
C -2.4057 -0.6094 -2.9593
H 1.7562 1.0401 1.3718
H 2.3947 -1.8606 0.6692
H -1.9997 -0.0272 1.8579
H 0.4343 1.1146 -3.2055
H 4.0495 0.7025 0.5105
H -0.7074 1.6348 -1.1487
H -3.0508 -1.4421 -2.6956
H 0.4824 -2.2561 -1.1947
H 0.1055 3.6885 -0.5026
H 1.4870 -1.3137 2.0739
O -2.9182 -0.1912 -0.4291
C 0.5754 2.8351 0.0007
C 0.7090 0.2318 -0.3187
H 0.9798 -0.3871 -1.1753
N 0.0429 2.6134 1.3429
C -1.7589 -0.3108 -0.7356
H -1.9149 2.1378 0.5999
H -0.3096 0.2010 2.3261
O -1.3462 -0.4922 -1.9995
C 3.1960 0.6560 -0.1664
H 3.4140 -0.0938 -0.9300
H 1.6404 3.0585 0.0904
C -1.2652 -2.3900 1.6456
H -2.9851 0.3100 -2.9890
S 1.1511 1.9988 -2.5030
C -1.0437 0.3835 1.5407
C -0.5992 -0.3676 0.2797
H -0.0422 3.5039 1.8095
Cl -1.5412 -3.5041 -1.2886
H 0.4083 -3.5785 0.0124
N -0.4268 -1.8027 0.6103
C 0.3509 1.6262 -0.9041
C -0.0909 -2.7068 -0.3972
C -1.2260 1.8968 1.4185
H -2.3289 -2.3495 1.3954
H -1.0998 -1.9053 2.6030
H 3.1917 -0.8956 1.9063
H -1.9169 -0.7900 -3.9100
H -1.7187 2.2203 2.3350
C 1.9407 0.2720 0.6209
H -0.9846 -3.4371 1.7417

Structure: COC(=O)[C@]1(N(C)CCl)CCNC[C@@H](S)[C@H]1C(C)C

44
C13H25ClN2O2S
H 0.9745 2.9777 -0.7794
H -1.1234 0.7620 -0.8101
O 0.7980 0.9796 -2.2224
O 2.0901 -0.8048 -1.8263
C 0.4517 2.6098 0.1042
H -1.9461 2.3718 1.6513
H -2.6926 -1.8419 -2.5198
Cl 3.5456 1.9552 -0.4322
C 0.7050 0.0790 -0.0085
C -1.5559 -2.6051 -0.2397
C 1.1117 -1.1493 2.2604
H 0.8852 1.8552 -4.0356
H -0.3673 -1.6491 3.5484
H 1.5403 -0.2693 2.7592
H 1.0140 -2.0027 0.3005
N 1.0447 1.3767 0.6205
H 2.4309 -1.0587 0.5782
H -3.2567 -0.6636 -1.3374
H -1.5009 -3.4568 -0.9179
H -0.4459 0.8055 2.6676
H -1.8650 -0.0916 3.2114
H -2.1374 -0.1641 -2.6065
H -0.8974 -2.7823 0.6056
H 2.8386 0.7345 1.4610
C 1.2948 0.0111 -1.4398
S -2.8196 1.5080 1.1199
H -0.3683 -1.5644 -1.6581
C -0.8391 -0.0708 -0.1724
C -1.0630 -0.0803 2.4745
C 2.3816 1.5875 0.9832
C -2.3924 -0.9775 -1.9272
H 2.4479 1.2106 -3.4520
H -0.5925 2.4702 -0.1422
N -0.2935 -1.3091 2.6011
H 2.4675 2.4762 1.5986
H -2.4553 -0.7605 1.0515
C 1.3564 -1.0792 0.7615
H 0.5199 3.3634 0.8903
C -1.2185 -1.3276 -1.0146
H -2.5765 -2.5750 0.1459
C 1.3785 1.0321 -3.5314
H 1.2075 0.0966 -4.0576
C -1.7236 0.0444 1.1023
H 1.6465 -2.0232 2.6342

Structure: COC(=O)[C@]1(N(C)CCl)CCNC[C@@H](S)[C@@H]1C(C)C